# Computed geometry and vibrations (isolated molecules, Å, at the energy minimum)

## CSc1c(Cl)nnn1C(C)=O, C5H6ClN3OS

17
C5H6ClN3OS
H 1.088 -2.897 0.064
H 2.479 -1.982 -0.473
C 1.017 -0.827 0.570
H -2.430 1.421 1.152
C -0.330 0.860 -0.783
C -0.796 0.722 -2.068
N -0.456 -0.495 -2.572
H 2.287 -2.343 1.268
C 1.772 -2.100 0.345
H -1.603 2.590 2.197
H -1.007 0.917 2.126
O 0.976 -0.216 1.601
Cl -1.671 1.848 -2.983
N 0.206 -1.137 -1.667
N 0.307 -0.344 -0.571
S -0.369 2.265 0.235
C -1.468 1.719 1.560

Harmonic vibrations (cm^-1): 50, 78, 96, 141, 156, 162, 172, 195, 260, 324, 338, 384, 495, 541, 559, 583, 681, 697, 715, 725, 968, 981, 1002, 1027, 1064, 1099, 1171, 1206, 1262, 1335, 1348, 1387, 1419, 1470, 1472, 1479, 1497, 1526, 1815, 3059, 3072, 3150, 3153, 3174, 3184
Zero-point energy: 303.1 kJ/mol
Entropy at 298.15 K (vibrations below 60 cm^-1 counted as 60): 446.0 J/(mol K)
Rotational constants (GHz): 1.198, 0.715, 0.472

## CCc1ccc(S)s1, C6H8S2

16
C6H8S2
S 0.219 1.342 0.583
C 0.324 1.962 -1.024
C -0.016 1.006 -1.940
H 0.308 -2.580 2.469
H -1.434 -0.997 1.659
H 1.388 -2.075 1.164
C 0.576 -1.753 1.814
H 0.948 -0.938 2.434
C -0.379 -0.227 -1.333
S 0.915 3.580 -1.349
C -0.629 -1.307 0.990
H -1.012 -2.145 0.407
H -0.201 4.244 -1.020
H -0.006 1.190 -3.004
H -0.688 -1.104 -1.883
C -0.314 -0.200 0.033

Harmonic vibrations (cm^-1): 35, 97, 152, 178, 212, 249, 326, 357, 429, 518, 580, 621, 674, 747, 792, 816, 891, 955, 963, 1008, 1069, 1089, 1097, 1197, 1236, 1292, 1346, 1375, 1417, 1490, 1492, 1505, 1512, 1581, 2678, 3041, 3043, 3083, 3122, 3126, 3206, 3226
Zero-point energy: 321.9 kJ/mol
Entropy at 298.15 K (vibrations below 60 cm^-1 counted as 60): 391.6 J/(mol K)
Rotational constants (GHz): 3.834, 0.816, 0.707